Distorted molecules, calculated positions (Å), displacements from the relaxed shape (Å), forces (eV/Å, ±0.009) and work on the way back, half of force times distance (eV). Atoms in the order of the SMILES, hydrogens last

## O=P(O)(O)O/C=C\CCl

| atom | x (Å) | y (Å) | z (Å) | dx (Å) | dy (Å) | dz (Å) | Fx (eV/Å) | Fy (eV/Å) | Fz (eV/Å) | work (eV) |
| --- | --- | --- | --- | --- | --- | --- | --- | --- | --- | --- |
| O1 | 1.579 | 0.525 | 2.425 | 0.004 | 0.032 | -0.032 | -2.609 | -0.299 | -0.429 | 0.003 |
| P2 | 0.205 | 0.480 | 1.827 | -0.073 | 0.006 | 0.018 | 5.979 | -1.496 | -1.944 | 0.240 |
| O3 | -0.496 | -0.895 | 1.820 | -0.017 | -0.002 | -0.070 | 3.447 | 1.153 | 5.317 | 0.217 |
| O4 | -0.770 | 1.491 | 2.339 | -0.010 | -0.049 | 0.016 | -1.118 | 3.565 | 2.114 | 0.065 |
| O5 | 0.331 | 0.861 | 0.241 | 0.045 | 0.047 | -0.004 | -0.354 | -0.901 | 0.146 | 0.029 |
| C6 | 1.128 | 0.011 | -0.571 | -0.001 | -0.073 | -0.002 | 0.694 | 2.473 | 2.061 | 0.093 |
| C7 | 0.624 | -0.434 | -1.686 | -0.017 | 0.065 | -0.026 | 1.060 | -3.403 | -2.637 | 0.085 |
| C8 | -0.814 | -0.389 | -2.042 | -0.014 | 0.025 | -0.027 | 1.209 | -1.454 | 2.176 | 0.056 |
| Cl9 | -1.735 | -1.654 | -1.085 | 0.044 | -0.043 | -0.013 | 0.048 | -0.189 | -0.146 | -0.006 |
| H10 | -1.016 | -1.121 | 1.157 | 0.019 | -0.025 | 0.033 | -3.801 | -1.563 | -4.979 | 0.099 |
| H11 | -0.251 | 2.214 | 2.813 | 0.073 | -0.013 | -0.018 | -1.170 | -1.283 | -0.857 | 0.027 |
| H12 | 2.178 | 0.033 | -0.251 | 0.018 | -0.009 | -0.001 | -0.552 | -0.513 | -0.234 | 0.003 |
| H13 | 1.293 | -1.193 | -2.318 | -0.021 | -0.128 | -0.031 | -1.416 | 2.029 | 1.386 | 0.136 |
| H14 | -1.279 | 0.457 | -1.696 | -0.058 | -0.097 | 0.074 | -0.893 | 2.173 | 0.253 | 0.070 |
| H15 | -0.981 | -0.632 | -3.024 | 0.001 | 0.018 | 0.032 | -0.521 | -0.291 | -2.227 | 0.039 |

Sum of the work: 1.155 eV. Energy above the relaxed shape: 1.132 eV

## N#Cc1ccc([C@@H]2N[C@H]2[C@@H]2CO2)cc1

| atom | x (Å) | y (Å) | z (Å) | dx (Å) | dy (Å) | dz (Å) | Fx (eV/Å) | Fy (eV/Å) | Fz (eV/Å) | work (eV) |
| --- | --- | --- | --- | --- | --- | --- | --- | --- | --- | --- |
| N1 | 2.622 | -0.905 | 5.216 | -0.051 | -0.010 | 0.046 | -1.732 | 0.489 | -3.710 | 0.044 |
| C2 | 2.146 | -0.771 | 4.121 | -0.059 | 0.030 | 0.006 | 2.097 | -0.368 | 3.727 | 0.056 |
| C3 | 1.635 | -0.644 | 2.794 | 0.009 | 0.036 | -0.014 | -0.823 | -0.637 | -0.441 | 0.012 |
| C4 | 2.320 | 0.079 | 1.785 | 0.041 | 0.014 | -0.038 | -1.149 | -1.361 | 2.479 | 0.080 |
| C5 | 1.703 | 0.130 | 0.559 | -0.016 | -0.052 | -0.001 | 4.006 | 3.333 | -0.816 | 0.118 |
| C6 | 0.537 | -0.391 | 0.300 | 0.034 | 0.045 | 0.032 | -4.398 | -2.736 | -1.425 | 0.159 |
| C7 | -0.148 | -0.295 | -1.049 | -0.017 | -0.010 | 0.014 | 1.879 | 1.080 | 0.375 | 0.019 |
| N8 | 0.776 | 0.314 | -2.113 | 0.080 | 0.034 | 0.030 | -2.414 | -2.132 | -3.180 | 0.181 |
| C9 | -0.394 | 1.044 | -1.649 | 0.034 | -0.016 | -0.033 | -0.563 | 1.662 | 1.911 | 0.054 |
| C10 | -1.632 | 1.219 | -2.471 | -0.003 | -0.044 | 0.003 | 0.402 | 2.259 | -1.930 | 0.053 |
| C11 | -2.966 | 0.706 | -2.154 | -0.028 | -0.026 | -0.054 | 2.171 | -1.364 | 3.215 | 0.099 |
| O12 | -2.164 | 0.041 | -3.083 | -0.025 | -0.045 | 0.016 | 0.473 | -0.253 | -0.707 | 0.006 |
| C13 | -0.094 | -1.191 | 1.265 | 0.044 | -0.006 | 0.010 | -0.444 | 0.176 | -0.324 | 0.012 |
| C14 | 0.389 | -1.346 | 2.515 | -0.025 | -0.037 | -0.006 | 3.933 | 2.961 | -1.127 | 0.101 |
| H15 | 3.241 | 0.550 | 2.072 | 0.019 | 0.011 | 0.020 | 0.194 | 0.194 | -0.380 | 0.001 |
| H16 | 2.176 | 0.756 | -0.203 | -0.047 | 0.018 | 0.014 | -0.070 | -0.409 | 0.053 | 0.002 |
| H17 | -0.751 | -1.123 | -1.394 | 0.074 | -0.057 | -0.046 | -0.100 | 0.078 | 0.209 | 0.011 |
| H18 | 0.366 | -0.186 | -3.061 | -0.044 | -0.034 | -0.046 | 1.687 | 1.454 | 2.676 | 0.123 |
| H19 | -0.141 | 2.003 | -1.029 | -0.017 | 0.082 | 0.005 | -0.439 | -1.932 | -1.037 | 0.078 |
| H20 | -1.584 | 2.174 | -3.173 | 0.012 | 0.047 | -0.044 | -0.167 | -2.124 | 1.285 | 0.079 |
| H21 | -3.124 | 0.209 | -1.169 | -0.096 | 0.025 | 0.001 | 0.368 | 0.132 | -0.796 | 0.016 |
| H22 | -3.804 | 1.165 | -2.472 | 0.033 | -0.038 | 0.001 | -2.527 | 1.566 | -1.471 | 0.072 |
| H23 | -1.009 | -1.672 | 1.065 | 0.066 | 0.006 | 0.035 | -1.000 | -0.448 | -0.623 | 0.045 |
| H24 | -0.032 | -1.903 | 3.246 | 0.049 | -0.011 | -0.039 | -1.382 | -1.621 | 2.034 | 0.065 |

Sum of the work: 1.487 eV. Energy above the relaxed shape: 1.516 eV